Calculated effects of one substituent (isolated molecules, 298.15 K, ±0.03 eV)

Bond dissociation enthalpy

substituent,molecule,product,bond dissociation enthalpy (eV)
vinyl,C=CC(C#N)COc1ccccc1,C=C[CH]COc1ccccc1 + [C]#N,4.568
4-aminophenyl,N#CC(COc1ccccc1)c1ccc(N)cc1,[C]#N + Nc1ccc([CH]COc2ccccc2)cc1,4.648
carboxy,N#CC(COc1ccccc1)C(=O)O,[C]#N + O=C(O)[CH]COc1ccccc1,4.735
cyanomethyl,N#CCC(C#N)COc1ccccc1,N#CC[CH]COc1ccccc1 + [C]#N,5.100
carboxymethyl,N#CC(COc1ccccc1)CC(=O)O,[C]#N + O=C(O)C[CH]COc1ccccc1,5.154
isopropyl,CC(C)C(C#N)COc1ccccc1,CC(C)[CH]COc1ccccc1 + [C]#N,5.224
H,N#CCCOc1ccccc1,[C]#N + [CH2]COc1ccccc1,5.239

Loss of water

substituent,molecule,product,reaction enthalpy (eV)
isopropyl,CC(C)CC(CO)c1ccc(F)cc1,C=C(CC(C)C)c1ccc(F)cc1 + O,0.216
isopropenyl,C=C(C)CC(CO)c1ccc(F)cc1,C=C(C)CC(=C)c1ccc(F)cc1 + O,0.258
aminomethyl,NCCC(CO)c1ccc(F)cc1,C=C(CCN)c1ccc(F)cc1 + O,0.266
H,CC(CO)c1ccc(F)cc1,C=C(C)c1ccc(F)cc1 + O,0.272
4-aminophenyl,Nc1ccc(CC(CO)c2ccc(F)cc2)cc1,C=C(Cc1ccc(N)cc1)c1ccc(F)cc1 + O,0.304
propynyl,CC#CCC(CO)c1ccc(F)cc1,C=C(CC#CC)c1ccc(F)cc1 + O,0.307
trifluoromethoxy,OCC(COC(F)(F)F)c1ccc(F)cc1,C=C(COC(F)(F)F)c1ccc(F)cc1 + O,0.317
methoxy,COCC(CO)c1ccc(F)cc1,C=C(COC)c1ccc(F)cc1 + O,0.347

Proton affinity

substituent,molecule,product,proton affinity (eV)
nitro,CS(=O)(=O)C(N)C(=O)NC[N+](=O)[O-],CS(=O)(=O)C(N)C(=[OH+])NC[N+](=O)[O-],8.716
hydroxy,CS(=O)(=O)C(N)C(=O)NCO,CS(=O)(=O)C(N)C(=[OH+])NCO,9.104
ethynyl,C#CCNC(=O)C(N)S(C)(=O)=O,C#CCNC(=[OH+])C(N)S(C)(=O)=O,9.223
methylthio,CSCNC(=O)C(N)S(C)(=O)=O,CSCNC(=[OH+])C(N)S(C)(=O)=O,9.272
cyclopropyl,CS(=O)(=O)C(N)C(=O)NCC1CC1,CS(=O)(=O)C(N)C(=[OH+])NCC1CC1,9.355
dimethylamino,CN(C)CNC(=O)C(N)S(C)(=O)=O,CN(C)CNC(=[OH+])C(N)S(C)(=O)=O,9.359
hydroxymethyl,CS(=O)(=O)C(N)C(=O)NCCO,CS(=O)(=O)C(N)C(=[OH+])NCCO,9.370
tert-butyl,CC(C)(C)CNC(=O)C(N)S(C)(=O)=O,CC(C)(C)CNC(=[OH+])C(N)S(C)(=O)=O,9.426